Electron affinities of radicals (calculated, isolated molecules, 298.15 K, ±0.4 kcal/mol)

radical	anion	electron affinity (kcal/mol)
C[CH]C#[N+][O-]	C[CH-]C#[N+][O-]	31.9